Bond lengths and angles of O=C1[C@H](CCl)CC[C@@H]1c1ccc([N+](=O)[O-])cc1, calculated (gas phase, atoms numbered as in the SMILES, hydrogens last)

| bond | length (Å) |
| --- | --- |
| O1=C2 | 1.203 |
| C2-C3 | 1.531 |
| C3-C4 | 1.515 |
| C4-Cl5 | 1.793 |
| C3-C6 | 1.536 |
| C6-C7 | 1.538 |
| C7-C8 | 1.534 |
| C8-C9 | 1.497 |
| C9:C10 | 1.397 |
| C10:C11 | 1.386 |
| C11:C12 | 1.387 |
| C12-N13 | 1.468 |
| N13=O14 | 1.222 |
| N13-O15 | 1.222 |
| C12:C16 | 1.384 |
| C16:C17 | 1.389 |
| C8-C2 | 1.527 |
| C17:C9 | 1.393 |

| angle | value (degrees) |
| --- | --- |
| O1-C2-C3 | 124.5 |
| O1-C2-C8 | 126.6 |
| C3-C2-C8 | 108.9 |
| C2-C3-C4 | 110.3 |
| C2-C3-C6 | 105.1 |
| C4-C3-C6 | 116.2 |
| C3-C4-Cl5 | 111.8 |
| C3-C6-C7 | 105.7 |
| C6-C7-C8 | 104.5 |
| C7-C8-C9 | 116.1 |
| C7-C8-C2 | 102.5 |
| C9-C8-C2 | 114.5 |
| C8-C9-C10 | 120.1 |
| C8-C9-C17 | 120.7 |